Bond lengths and angles of CO[C@]12[C@H](Cl)[C@H](C)[C@]1(/C=C(\C=N\O)SC(C)C)[C@@H]1CCCCC[C@H]12, computed (isolated molecules, atoms numbered as in the SMILES, hydrogens last):

bond	length (Å)
C1-O2	1.418
O2-C3	1.431
C3-C4	1.567
C4-Cl5	1.773
C4-C6	1.599
C6-C7	1.513
C6-C8	1.588
C8-C9	1.519
C9=C10	1.347
C10-C11	1.458
C11=N12	1.280
N12-O13	1.399
C10-S14	1.765
S14-C15	1.825
C15-C16	1.518
C15-C17	1.521
C8-C18	1.606
C18-C19	1.508
C19-C20	1.549
C20-C21	1.546
C21-C22	1.545
C22-C23	1.541
C23-C24	1.513
C8-C3	1.501
C24-C18	1.579
C24-C3	1.594
C1-H25	1.090
C1-H26	1.087
C1-H27	1.094
C4-H28	1.085
C6-H29	1.090
C7-H30	1.082
C7-H31	1.090
C7-H32	1.091
C9-H33	1.084
C11-H34	1.088
O13-H35	0.960
C15-H36	1.089
C16-H37	1.090
C16-H38	1.091
C16-H39	1.091
C17-H40	1.089
C17-H41	1.090
C17-H42	1.090
C18-H43	1.089
C19-H44	1.092
C19-H45	1.088
C20-H46	1.091
C20-H47	1.092
C21-H48	1.093
C21-H49	1.092
C22-H50	1.092
C22-H51	1.095
C23-H52	1.092
C23-H53	1.091
C24-H54	1.087

angle	value (degrees)
C1-O2-C3	112.5
O2-C3-C4	103.7
O2-C3-C8	107.8
O2-C3-C24	100.9
C4-C3-C8	86.6
C4-C3-C24	154.9
C8-C3-C24	90.4
C3-C4-Cl5	121.3
C3-C4-C6	86.7
Cl5-C4-C6	117.7
C4-C6-C7	119.2
C4-C6-C8	82.7
C7-C6-C8	123.2
C6-C8-C9	104.1